Conformers, calculated (gas phase, atoms numbered as in the SMILES, hydrogens last, ±0.4 kJ/mol):

**CO[C@H]1SCN[C@H](CCc2cnccn2)[C@@H]1/C=N/O**

conformer,shape,ΔE (kJ/mol)
1,C1-O2-C3-S4 70°; N6-C7-C8-C9 57°; C7-C8-C9-C10 58°; C8-C9-C10-C11 -106°; C7-C16-C17-N18 119°; O2 on C3 axial; C8 on C7 equatorial; C17 on C16 axial,0.0
2,C1-O2-C3-S4 69°; N6-C7-C8-C9 68°; C7-C8-C9-C10 69°; C8-C9-C10-C11 84°; C7-C16-C17-N18 115°; O2 on C3 axial; C8 on C7 equatorial; C17 on C16 axial,5.9
3,C1-O2-C3-S4 67°; N6-C7-C8-C9 68°; C7-C8-C9-C10 -177°; C8-C9-C10-C11 106°; C7-C16-C17-N18 -8°; O2 on C3 axial; C8 on C7 equatorial; C17 on C16 axial,6.0
4,C1-O2-C3-S4 68°; N6-C7-C8-C9 57°; C7-C8-C9-C10 -80°; C8-C9-C10-C11 125°; C7-C16-C17-N18 -9°; O2 on C3 axial; C8 on C7 equatorial; C17 on C16 axial,8.3
5,C1-O2-C3-S4 68°; N6-C7-C8-C9 -177°; C7-C8-C9-C10 -173°; C8-C9-C10-C11 -94°; C7-C16-C17-N18 -9°; O2 on C3 axial; C8 on C7 equatorial; C17 on C16 axial,9.3

**CO[C@H]1SCN[C@@H](CCc2cnccn2)[C@H]1/C=N/O**

conformer,shape,ΔE (kJ/mol)
1,C1-O2-C3-S4 70°; N6-C7-C8-C9 -52°; C7-C8-C9-C10 86°; C8-C9-C10-C11 -118°; C7-C16-C17-N18 -102°; O2 on C3 axial; C8 on C7 axial; C17 on C16 equatorial,0.0
2,C1-O2-C3-S4 71°; N6-C7-C8-C9 -57°; C7-C8-C9-C10 -175°; C8-C9-C10-C11 -108°; C7-C16-C17-N18 -106°; O2 on C3 axial; C8 on C7 axial; C17 on C16 equatorial,1.7
3,C1-O2-C3-S4 71°; N6-C7-C8-C9 -67°; C7-C8-C9-C10 -73°; C8-C9-C10-C11 -91°; C7-C16-C17-N18 -103°; O2 on C3 axial; C8 on C7 axial; C17 on C16 equatorial,4.0
4,C1-O2-C3-S4 70°; N6-C7-C8-C9 178°; C7-C8-C9-C10 -84°; C8-C9-C10-C11 -64°; C7-C16-C17-N18 -5°; O2 on C3 equatorial; C8 on C7 equatorial; C17 on C16 axial,4.6
5,C1-O2-C3-S4 70°; N6-C7-C8-C9 -56°; C7-C8-C9-C10 -52°; C8-C9-C10-C11 -86°; C7-C16-C17-N18 -110°; O2 on C3 equatorial; C8 on C7 equatorial; C17 on C16 axial,9.6